## Calculated geometry (isolated molecules, Å, at the energy minimum)

### S[C@@H]1CCC[C@@H](Br)C1, C6H11BrS

19
S[C@@H]1CCC[C@@H](Br)C1
S 0.636 2.944 0.187
C -0.101 1.286 0.152
C 0.433 0.389 1.263
C -0.239 -0.982 1.231
C -0.058 -1.647 -0.127
C -0.538 -0.766 -1.267
Br -2.502 -0.638 -1.234
C 0.068 0.629 -1.213
H 1.898 2.543 -0.013
H -1.164 1.476 0.323
H 1.513 0.272 1.126
H 0.285 0.874 2.228
H -1.305 -0.871 1.439
H 0.175 -1.620 2.011
H 1.009 -1.828 -0.300
H -0.561 -2.612 -0.165
H -0.342 -1.229 -2.230
H -0.348 1.260 -1.996
H 1.140 0.519 -1.415

Rotational constants (GHz): 1.914, 0.678, 0.573

### S[C@@H]1CCC[C@@H](Cl)C1, C6H11ClS

19
S[C@@H]1CCC[C@@H](Cl)C1
S -0.226 -0.215 -2.999
C -0.256 0.255 -1.247
C 1.144 0.417 -0.664
C 1.081 0.850 0.799
C 0.262 -0.131 1.627
C -1.130 -0.336 1.052
Cl -2.103 1.171 1.256
C -1.086 -0.720 -0.420
H 0.436 -1.367 -2.828
H -0.756 1.226 -1.253
H 1.706 1.135 -1.259
H 1.666 -0.543 -0.740
H 2.089 0.928 1.208
H 0.631 1.842 0.866
H 0.187 0.194 2.664
H 0.754 -1.109 1.625
H -1.675 -1.086 1.619
H -2.095 -0.797 -0.822
H -0.630 -1.714 -0.484

Rotational constants (GHz): 2.257, 0.930, 0.773

### [N-]=[N+]=C[C@@H]1CCC[C@H](C=O)C1, C8H12N2O

23
[N-]=[N+]=C[C@@H]1CCC[C@H](C=O)C1
N -0.055 3.091 -2.731
N 0.122 1.968 -2.622
C 0.290 0.691 -2.478
C -0.152 0.001 -1.216
C -1.224 0.787 -0.464
C -1.674 0.045 0.790
C -0.498 -0.262 1.710
C 0.573 -1.044 0.967
C 1.768 -1.362 1.824
O 1.894 -1.036 2.979
C 1.033 -0.297 -0.290
H 0.843 0.208 -3.266
H -0.589 -0.958 -1.514
H -0.819 1.762 -0.177
H -2.072 0.975 -1.124
H -2.421 0.635 1.321
H -2.160 -0.891 0.498
H -0.060 0.669 2.077
H -0.824 -0.818 2.589
H 0.166 -2.012 0.642
H 2.572 -1.926 1.312
H 1.498 0.650 0.001
H 1.789 -0.876 -0.826

Rotational constants (GHz): 2.223, 0.594, 0.530